# Electron affinities of radicals (calculated, isolated molecules, 298.15 K, machine-learned potential, ±3 kJ/mol)

| radical | anion | electron affinity (kJ/mol) |
| --- | --- | --- |
| CC[CH]C(=O)Nc1cccc(CO)c1 | CC[CH-]C(=O)Nc1cccc(CO)c1 | 183.0 |
| CCCC(=O)Nc1cccc(C[O])c1 | CCCC(=O)Nc1cccc(C[O-])c1 | 222.5 |
| [CH2]S(=O)(=O)c1cccc(NCOC(C)=O)c1 | [CH2-]S(=O)(=O)c1cccc(NCOC(C)=O)c1 | 229.7 |
| [CH2]C(=O)OCNc1cccc(S(C)(=O)=O)c1 | [CH2-]C(=O)OCNc1cccc(S(C)(=O)=O)c1 | 238.7 |
| CC(=O)OC[N]c1cccc(S(C)(=O)=O)c1 | CC(=O)OC[N-]c1cccc(S(C)(=O)=O)c1 | 256.4 |
| CCCC(=O)[N]c1cccc(CO)c1 | CCCC(=O)[N-]c1cccc(CO)c1 | 273.7 |